Bonds broken and formed (calculated, isolated molecules, 298.15 K, bond dissociation enthalpies in kJ/mol, ±2 kJ/mol)

CN=CC=CP(C)C + CCl → CC=CP(C)C + CN=CCl; broken C-C in CN=CC=CP(C)C 432.2, C-Cl in CCl 349.7; formed C-C in CC=CP(C)C 420.4, C-Cl in CN=CCl 362.1; ΔH 781.9 - 782.5 = -0.6 kJ/mol

COCN=CC=CN + C → CCN=CC=CN + CO; broken C-O in COCN=CC=CN 297.5, C-H in C 438.0; formed C-C in CCN=CC=CN 306.2, O-H in CO 438.1; ΔH 735.5 - 744.3 = -8.8 kJ/mol